# Geometry (computed, isolated molecules, Å, at the energy minimum)

## CS(=O)(=O)CS[C@H]1C[C@H]2CCCNCC[C@@H]2O[C@@H](NN)C1, C13H27N3O3S2

Rotational constants (GHz): 0.379, 0.157, 0.125

48
CS(=O)(=O)CS[C@H]1C[C@H]2CCCNCC[C@@H]2O[C@@H](NN)C1 C13H27N3O3S2
C 0.0130 -1.2142 -0.1001
C 2.1849 0.0681 2.8982
H 0.5386 1.3265 3.5161
S -1.7220 -2.0686 -2.1019
N 1.5934 2.4225 2.1187
H 0.7632 2.3695 1.5512
H 2.1912 -0.4920 3.8364
C 2.9442 1.2658 0.2737
H -5.7008 -2.3436 -0.2350
H -4.6180 -1.7857 -1.5468
H -0.0016 0.5644 1.0941
H 2.1191 1.8559 4.0454
O 0.9886 1.8217 -0.8638
H -2.4618 -4.2202 -1.4913
H 3.2340 0.2099 2.6428
H 3.5167 0.4499 0.7113
H -1.8737 -0.2956 -0.5125
H -0.4474 3.6289 -1.9036
H 2.1795 -1.5253 1.4417
C -2.1678 -3.3403 -0.9204
H 1.3813 2.4626 -3.0507
H 3.5291 1.6295 -0.5742
S -3.5197 -2.9533 0.1816
H 3.6492 2.5382 1.8749
H 1.9416 0.0049 -1.0957
O -3.8083 -4.1490 0.9182
N 0.4936 2.7941 -3.4162
C -0.3098 1.6789 -1.4401
C 1.4724 -0.7940 1.8466
H -5.1181 -3.5095 -1.4549
H 0.1998 2.1758 -4.1591
C 0.7493 -0.1099 0.6746
H -1.3429 0.4775 -2.8305
C -0.5594 0.3202 -2.0870
C 2.7568 2.4447 1.2517
O -3.1891 -1.7457 0.8856
H -0.4778 -1.8624 0.6264
C -1.0415 -0.7178 -1.0761
C 1.5756 1.4391 3.1928
H -1.3479 -3.6179 -0.2581
C 1.6521 0.6929 -0.2907
H 0.3279 -0.0331 -2.6153
H 2.6906 3.3584 0.6634
H -1.0641 1.8439 -0.6625
C -4.8769 -2.6121 -0.8919
N -0.4948 2.7444 -2.3908
H 0.7514 -1.8191 -0.6370
H 0.7065 -1.3790 2.3607

## CS(=O)(=O)CS[C@H]1C[C@@H]2CCCNCC[C@H]2O[C@H](NN)C1, C13H27N3O3S2

Rotational constants (GHz): 0.452, 0.149, 0.128

48
CS(=O)(=O)CS[C@H]1C[C@@H]2CCCNCC[C@H]2O[C@H](NN)C1 C13H27N3O3S2
H 0.4265 5.5653 2.8849
H -0.9602 0.9689 -2.3056
H 0.9364 -0.4506 -1.8323
H -0.9588 5.1961 0.2348
H 1.8103 1.2920 2.2016
C -1.9166 -2.4057 -2.3231
H 1.5185 2.4110 0.2837
C -0.3506 1.5098 -0.3075
H 2.4499 -0.2466 -0.1735
C -0.9034 0.4953 -1.3195
H -1.2991 6.0399 2.6945
O 0.0304 2.7979 2.5655
H -0.2513 -4.0880 0.7317
C -0.6094 5.2680 3.0237
C -1.8605 -3.5637 -1.3149
H -2.6759 -4.2491 -1.5492
H 1.0220 -4.8688 -0.2065
H -1.9251 0.2338 -1.0369
N -0.5992 -4.3063 -1.3520
H -0.7900 5.0168 4.0664
C 1.1703 1.5364 -0.2638
H 1.7532 -2.7328 0.5528
C -0.4760 4.2419 0.4454
O -2.3202 3.5004 2.1802
H -0.7160 -1.0638 -3.4681
H -0.7845 -1.7665 0.2789
N 2.4394 0.7368 1.6319
H -0.7952 -5.2943 -1.3887
H 2.2924 -1.1052 2.4084
O 0.7009 -0.6012 0.8569
H -0.7299 1.2814 0.6837
H -2.2307 -2.8165 -3.2844
C 0.1799 -1.4821 -0.1443
H 3.8207 -0.6108 2.0655
H 0.1481 -2.4357 -2.8165
H 0.6061 4.3664 0.4322
H 1.6494 -2.7015 -1.2031
C -0.5976 -1.6790 -2.5732
N 2.9330 -0.3184 2.4508
S -0.9192 3.7808 2.1198
C -0.0496 -0.7642 -1.4728
H 1.5695 1.6134 -1.2763
H -2.7008 -1.7085 -2.0180
C 1.7387 0.2951 0.4591
S -1.0685 3.1070 -0.8096
C 1.0556 -2.7369 -0.2871
C 0.2934 -4.0576 -0.2245
H -2.0563 -3.2010 -0.3011